Conformers, computed (gas phase, atoms numbered as in the SMILES, hydrogens last, ±0.1 kcal/mol)

C[C@@H]1C[C@@H](CCc2cnnnc2)[C@@](C(N)=O)(C(F)(F)F)C1

conformer: shape, ΔE (kcal/mol)
1: C3-C4-C5-C6 -62°; C4-C5-C6-C7 -59°; C5-C6-C7-C8 149°; C4-C13-C14-N15 -176°; C13-C14-N15-H35 -177°, 0.00
2: C3-C4-C5-C6 -66°; C4-C5-C6-C7 -179°; C5-C6-C7-C8 77°; C4-C13-C14-N15 180°; C13-C14-N15-H35 -177°, 0.61
3: C3-C4-C5-C6 -66°; C4-C5-C6-C7 -178°; C5-C6-C7-C8 93°; C4-C13-C14-N15 68°; C13-C14-N15-H35 175°, 1.98

C[C@@H]1C[C@@H](CCc2cnnnc2)[C@](C(N)=O)(C(F)(F)F)C1

1: C3-C4-C5-C6 -63°; C4-C5-C6-C7 -60°; C5-C6-C7-C8 -68°; C4-C13-C14-N15 -101°; C13-C14-N15-H35 -6°, 0.00
2: C3-C4-C5-C6 -61°; C4-C5-C6-C7 -59°; C5-C6-C7-C8 111°; C4-C13-C14-N15 -170°; C13-C14-N15-H35 9°, 0.50
3: C3-C4-C5-C6 -62°; C4-C5-C6-C7 -176°; C5-C6-C7-C8 85°; C4-C13-C14-N15 -98°; C13-C14-N15-H35 -4°, 0.80
4: C3-C4-C5-C6 -62°; C4-C5-C6-C7 -177°; C5-C6-C7-C8 100°; C4-C13-C14-N15 -163°; C13-C14-N15-H35 -178°, 0.98
5: C3-C4-C5-C6 -70°; C4-C5-C6-C7 -62°; C5-C6-C7-C8 -68°; C4-C13-C14-N15 -73°; C13-C14-N15-H35 -176°, 1.27

C[C@@H]1C[C@H](CCc2cnnnc2)[C@](C(N)=O)(C(F)(F)F)C1

1: C3-C4-C5-C6 157°; C4-C5-C6-C7 -71°; C5-C6-C7-C8 117°; C4-C13-C14-N15 177°; C13-C14-N15-H35 10°, 0.00
2: C3-C4-C5-C6 61°; C4-C5-C6-C7 58°; C5-C6-C7-C8 32°; C4-C13-C14-N15 171°; C13-C14-N15-H35 12°, 0.20
3: C3-C4-C5-C6 163°; C4-C5-C6-C7 -179°; C5-C6-C7-C8 96°; C4-C13-C14-N15 -176°; C13-C14-N15-H35 180°, 0.56
4: C3-C4-C5-C6 65°; C4-C5-C6-C7 177°; C5-C6-C7-C8 -84°; C4-C13-C14-N15 176°; C13-C14-N15-H35 12°, 0.67
5: C3-C4-C5-C6 65°; C4-C5-C6-C7 176°; C5-C6-C7-C8 10°; C4-C13-C14-N15 176°; C13-C14-N15-H35 175°, 1.58

C[C@@H]1C[C@@H](CF)S[C@@H]1OC(F)(F)F

1: C3-C4-C5-F6 -67°; S7-C8-O9-C10 95°; C8-O9-C10-F11 -176°, 0.00
2: C3-C4-C5-F6 51°; S7-C8-O9-C10 97°; C8-O9-C10-F11 65°, 1.13
3: C3-C4-C5-F6 -64°; S7-C8-O9-C10 147°; C8-O9-C10-F11 -63°, 3.53
4: C3-C4-C5-F6 53°; S7-C8-O9-C10 146°; C8-O9-C10-F11 59°, 4.57

C[C@@H]1C[C@@H](CN)[C@@]2(F)CCOCC[C@H]2C1

1: C3-C4-C5-N6 -69°; C4-C5-N6-H25 174°; C1 on C2 axial; C5 on C4 equatorial; F8 on C7 equatorial; C9 on C7 axial; C13 on C14 equatorial, 0.00
2: C3-C4-C5-N6 48°; C4-C5-N6-H25 172°; C1 on C2 axial; C5 on C4 equatorial; F8 on C7 equatorial; C9 on C7 axial; C13 on C14 equatorial, 1.45
3: C3-C4-C5-N6 41°; C4-C5-N6-H25 -62°; C1 on C2 axial; C5 on C4 equatorial; F8 on C7 equatorial; C9 on C7 axial; C13 on C14 equatorial, 2.15
4: C3-C4-C5-N6 -74°; C4-C5-N6-H25 -59°; C1 on C2 axial; C5 on C4 equatorial; F8 on C7 equatorial; C9 on C7 axial; C13 on C14 equatorial, 2.79
5: C3-C4-C5-N6 46°; C4-C5-N6-H25 175°; C1 on C2 axial; C5 on C4 equatorial; F8 on C7 equatorial; C9 on C7 axial; C13 on C14 equatorial, 3.41

C[C@@H]1C[C@@H](CN)[C@]2(F)CCOCC[C@@H]2C1

1: C3-C4-C5-N6 -148°; C4-C5-N6-H25 176°; C1 on C2 equatorial; C5 on C4 axial; F8 on C7 equatorial; C9 on C7 axial; C13 on C14 equatorial, 0.00
2: C3-C4-C5-N6 -57°; C4-C5-N6-H25 178°; C1 on C2 equatorial; C5 on C4 axial; F8 on C7 equatorial; C9 on C7 axial; C13 on C14 equatorial, 0.16
3: C3-C4-C5-N6 -61°; C4-C5-N6-H25 -167°; C1 on C2 axial; C5 on C4 equatorial; F8 on C7 axial; C9 on C7 equatorial; C13 on C14 axial, 0.62
4: C3-C4-C5-N6 55°; C4-C5-N6-H25 179°; C1 on C2 axial; C5 on C4 equatorial; F8 on C7 axial; C9 on C7 equatorial; C13 on C14 axial, 0.85
5: C3-C4-C5-N6 -71°; C4-C5-N6-H25 171°, 1.43